Vibrations, calculated (isolated molecules, harmonic)

**CN(C)[C@H]1N[C@H](/C=C(\OC(F)(F)F)[C@H]2CCOC2)[C@H]([N+](=O)[O-])CS1, C13H20F3N3O4S**

Harmonic vibrations (cm^-1): 19, 19, 30, 40, 51, 58, 72, 76, 83, 94, 116, 118, 155, 159, 192, 207, 220, 234, 235, 284, 307, 321, 340, 348, 373, 393, 402, 433, 443, 471, 489, 500, 565, 574, 590, 602, 635, 666, 679, 688, 704, 731, 770, 777, 809, 833, 853, 857, 862, 874, 904, 914, 922, 925, 934, 984, 1004, 1015, 1025, 1054, 1067, 1080, 1094, 1109, 1124, 1132, 1154, 1163, 1175, 1190, 1199, 1208, 1214, 1225, 1234, 1252, 1262, 1263, 1280, 1286, 1292, 1297, 1309, 1323, 1329, 1340, 1359, 1368, 1374, 1383, 1405, 1406, 1414, 1441, 1459, 1472, 1490, 1497, 1502, 1505, 1509, 1525, 1531, 1540, 1604, 1741, 2951, 2959, 2962, 3019, 3045, 3066, 3069, 3076, 3096, 3097, 3098, 3100, 3101, 3116, 3127, 3139, 3154, 3161, 3204, 3538
Zero-point energy: 219.1 kcal/mol
Entropy at 298.15 K (vibrations below 60 cm^-1 counted as 60): 684.1 J/(mol K)
Rotational constants (GHz): 0.290, 0.173, 0.138

**CN(C)[C@H]1N[C@H](/C=C(\OC(F)(F)F)[C@@H]2CCOC2)[C@H]([N+](=O)[O-])CS1, C13H20F3N3O4S**

Harmonic vibrations (cm^-1): 12, 21, 28, 33, 46, 51, 63, 67, 76, 90, 100, 119, 158, 182, 207, 214, 220, 229, 239, 282, 285, 319, 340, 348, 377, 400, 414, 424, 428, 450, 475, 533, 545, 576, 593, 601, 620, 662, 678, 689, 703, 707, 731, 770, 792, 825, 838, 854, 856, 870, 894, 909, 918, 955, 979, 993, 1006, 1024, 1025, 1055, 1067, 1088, 1100, 1114, 1125, 1134, 1152, 1156, 1187, 1201, 1214, 1228, 1235, 1242, 1248, 1256, 1261, 1268, 1286, 1289, 1299, 1312, 1314, 1317, 1321, 1328, 1348, 1364, 1372, 1379, 1390, 1405, 1418, 1441, 1460, 1472, 1490, 1501, 1502, 1505, 1510, 1512, 1525, 1531, 1606, 1741, 2952, 2958, 2963, 3014, 3016, 3069, 3078, 3082, 3087, 3096, 3097, 3100, 3122, 3130, 3139, 3139, 3155, 3160, 3204, 3538
Zero-point energy: 219.0 kcal/mol
Entropy at 298.15 K (vibrations below 60 cm^-1 counted as 60): 687.9 J/(mol K)
Rotational constants (GHz): 0.355, 0.147, 0.125

**CN(C)[C@H]1N[C@@]2([Si](C)(C)C)CC[C@H]3CCC[C@@]32O1, C14H28N2OSi**

Harmonic vibrations (cm^-1): 58, 76, 82, 85, 89, 106, 133, 141, 155, 158, 177, 192, 199, 210, 228, 234, 238, 241, 264, 280, 306, 336, 352, 368, 423, 450, 515, 530, 543, 566, 584, 624, 639, 681, 696, 701, 722, 756, 765, 784, 788, 816, 818, 858, 862, 864, 868, 903, 915, 918, 953, 969, 983, 999, 1005, 1019, 1033, 1059, 1071, 1074, 1120, 1128, 1135, 1150, 1173, 1176, 1195, 1215, 1227, 1233, 1239, 1248, 1272, 1288, 1288, 1292, 1296, 1306, 1310, 1324, 1336, 1340, 1348, 1367, 1393, 1403, 1432, 1454, 1457, 1460, 1461, 1467, 1470, 1477, 1478, 1483, 1484, 1491, 1493, 1501, 1506, 1508, 1513, 1525, 2914, 2930, 2938, 2992, 3022, 3025, 3028, 3028, 3057, 3061, 3066, 3071, 3088, 3090, 3099, 3101, 3105, 3110, 3111, 3115, 3115, 3116, 3119, 3123, 3126, 3149, 3153, 3509
Zero-point energy: 256.3 kcal/mol
Entropy at 298.15 K (vibrations below 60 cm^-1 counted as 60): 605.3 J/(mol K)
Rotational constants (GHz): 0.509, 0.369, 0.279

**CN(C)[C@H]1N[C@H]2CCN[C@]2(NC(=O)c2ccccc2)CS1, C15H22N4OS**

Harmonic vibrations (cm^-1): 24, 31, 45, 70, 83, 93, 115, 157, 161, 172, 195, 229, 234, 239, 241, 274, 298, 327, 353, 368, 394, 410, 415, 423, 475, 497, 507, 538, 593, 614, 626, 656, 672, 682, 703, 710, 728, 759, 792, 816, 854, 863, 870, 873, 894, 897, 927, 948, 954, 996, 1000, 1012, 1018, 1045, 1049, 1071, 1073, 1095, 1100, 1118, 1127, 1132, 1155, 1162, 1173, 1174, 1180, 1191, 1199, 1214, 1228, 1249, 1264, 1279, 1285, 1298, 1306, 1330, 1335, 1351, 1354, 1371, 1388, 1417, 1429, 1442, 1466, 1472, 1475, 1481, 1492, 1502, 1505, 1508, 1515, 1524, 1535, 1542, 1628, 1652, 1709, 2975, 2981, 2986, 2994, 3028, 3066, 3068, 3083, 3090, 3091, 3121, 3126, 3131, 3147, 3178, 3186, 3196, 3206, 3213, 3491, 3544, 3587
Zero-point energy: 230.0 kcal/mol
Entropy at 298.15 K (vibrations below 60 cm^-1 counted as 60): 596.0 J/(mol K)
Rotational constants (GHz): 0.394, 0.210, 0.170